Calculated tautomers (isolated molecules, 298.15 K, ±0.017 eV)

tautomer A: tautomer B, ΔH (A to B) (eV), ΔG (A to B) (eV)
OC(O)=C1C=CC(F)=N1: O=C(O)c1ccc(F)[nH]1, -0.809, -0.819
O=C(O)C1C=CC(F)=N1: O=C(O)c1ccc(F)[nH]1, -0.557, -0.556
O=CC1C=CC(Br)=N1: O=Cc1ccc(Br)[nH]1, -0.862, -0.840
OC=C1C=CC(Br)=N1: O=Cc1ccc(Br)[nH]1, -0.525, -0.536